Computed positions (Å), relaxed molecules. Atoms in no particular order

atom	x (Å)	y (Å)	z (Å)
C1	-0.132	1.926	-0.525
H2	-3.811	-3.448	0.157
C3	-2.054	-3.060	1.348
H4	1.101	-2.125	-1.526
C5	2.894	2.659	1.420
O6	0.638	-0.244	-1.026
C7	-0.308	0.728	-1.095
H8	-0.219	-1.442	-2.487
H9	-0.911	2.662	-0.652
H10	3.852	2.531	1.892
H11	-2.495	-2.452	-1.903
C12	-2.090	-2.537	-0.904
C13	-0.825	-2.131	-0.580
C14	1.018	2.318	0.250
H15	-2.342	-3.389	2.332
C16	0.198	-1.522	-1.480
O17	0.978	3.589	0.755
C18	2.124	3.773	1.460
H19	2.469	0.707	0.371
C20	-2.800	-3.076	0.205
H21	2.240	4.735	1.923
H22	-1.207	0.487	-1.648
S23	-0.499	-2.397	1.086
C24	2.178	1.707	0.629

Bonds of each atom but hydrogen, with their lengths:
C1: C7 1.338, H9 1.079, C14 1.441
C3: H15 1.077, C20 1.365, S23 1.711
C5: H10 1.076, C18 1.355, C24 1.430
O6: C7 1.358, C16 1.426
C7: C1 1.338, O6 1.358, H22 1.083
C12: H11 1.081, C13 1.367, C20 1.423
C13: C12 1.367, C16 1.492, S23 1.718
C14: C1 1.441, O17 1.368, C24 1.365
C16: H4 1.087, O6 1.426, H8 1.093, C13 1.492
O17: C14 1.368, C18 1.358
C18: C5 1.355, O17 1.358, H21 1.074
C20: H2 1.078, C3 1.365, C12 1.423
S23: C3 1.711, C13 1.718
C24: C5 1.430, C14 1.365, H19 1.073

Double bond: C1=C7
Aromatic bonds: C3:C20, C3:S23, C5:C18, C5:C24, C12:C13, C12:C20, C13:S23, C14:O17, C14:C24, O17:C18

SMILES: C(=C/c1ccco1)/OCc1cccs1

Atoms in the order of the SMILES: C7, C1, C14, C24, C5, C18, O17, O6, C16, C13, C12, C20, C3, S23

atom	x (Å)	y (Å)	z (Å)
H1	2.967	1.618	0.612
N2	0.497	1.412	-0.973
C3	2.595	0.894	1.324
H4	0.732	0.265	2.294
O5	2.048	-0.293	0.736
C6	1.157	0.631	1.365
C7	-1.567	-1.439	-1.623
C8	-2.021	-1.497	-0.191
C9	-0.675	0.671	-0.467
H10	1.230	0.729	-1.155
H11	-0.102	2.324	0.882
H12	-1.208	-2.350	-2.078
C13	-0.729	-0.812	-0.544
H14	0.182	-1.328	-0.277
C15	0.226	1.377	0.470
H16	3.201	0.723	2.204
H17	-1.968	-2.444	0.322
H18	-2.853	-0.869	0.094
H19	-1.614	1.159	-0.707
H20	-2.094	-0.771	-2.289

Bonds of each atom but hydrogen, with their lengths:
N2: C9 1.476, H10 1.018, C15 1.469
C3: H1 1.081, O5 1.433, C6 1.462, H16 1.082
O5: C3 1.433, C6 1.429
C6: C3 1.462, H4 1.085, O5 1.429, C15 1.491
C7: C8 1.503, H12 1.080, C13 1.503, H20 1.081
C8: C7 1.503, C13 1.504, H17 1.078, H18 1.081
C9: N2 1.476, C13 1.486, C15 1.479, H19 1.085
C13: C7 1.503, C8 1.504, C9 1.486, H14 1.080
C15: N2 1.469, C6 1.491, C9 1.479, H11 1.084

SMILES: C1CC1[C@@H]1N[C@@H]1[C@@H]1CO1

Atoms in the order of the SMILES: C7, C8, C13, C9, N2, C15, C6, C3, O5

atom	x (Å)	y (Å)	z (Å)
C1	-0.611	3.002	-0.496
C2	0.206	0.758	-1.298
H3	-1.662	2.771	-0.362
H4	0.610	-0.879	-2.088
H5	1.128	2.612	-1.676
C6	-0.023	0.169	-0.093
O7	0.559	0.070	-2.374
C8	0.191	-3.318	1.522
H9	-0.605	4.477	1.008
H10	0.407	-1.267	2.176
C11	-0.154	-1.843	1.436
O12	0.440	-1.998	-0.871
H13	1.006	4.184	0.154
C14	0.111	2.231	-1.554
H15	0.029	-3.673	2.539
O16	-0.632	-4.107	0.687
H17	-0.422	-3.839	-0.213
H18	-0.383	2.349	-2.521
H19	-0.298	0.781	0.752
C20	-0.041	3.935	0.263
H21	1.246	-3.464	1.278
C22	0.115	-1.256	0.073
H23	-1.214	-1.696	1.660

Bonds of each atom but hydrogen, with their lengths:
C1: H3 1.084, C14 1.495, C20 1.331
C2: C6 1.361, O7 1.325, C14 1.498
C6: C2 1.361, H19 1.079, C22 1.441
O7: C2 1.325, H4 0.992
C8: C11 1.517, H15 1.089, O16 1.413, H21 1.093
C11: C8 1.517, H10 1.093, C22 1.508, H23 1.093
O12: C22 1.244
C14: C1 1.495, C2 1.498, H5 1.093, H18 1.092
O16: C8 1.413, H17 0.962
C20: C1 1.331, H9 1.080, H13 1.082
C22: C6 1.441, C11 1.508, O12 1.244

Double bonds: C1=C20, C2=C6, O12=C22

SMILES: C=CC/C(O)=C/C(=O)CCO

Atoms in the order of the SMILES: C20, C1, C14, C2, O7, C6, C22, O12, C11, C8, O16

atom	x (Å)	y (Å)	z (Å)
H1	-0.304	-1.269	-1.105
C2	-0.185	0.557	0.883
H3	0.125	-2.566	-0.018
C4	0.443	-0.626	0.802
F5	-1.523	3.066	1.080
H6	2.402	-2.110	-0.388
C7	-1.651	2.310	-0.023
H8	2.073	-0.804	-1.285
C9	-1.040	1.133	-0.141
N10	1.723	-1.719	-1.029
H11	-2.286	2.767	-0.765
H12	-1.211	0.608	-1.069
C13	0.427	-1.575	-0.359
H14	1.063	-0.926	1.640
H15	-0.053	1.153	1.777

Bonds of each atom but hydrogen, with their lengths:
C2: C4 1.342, C9 1.453, H15 1.083
C4: C2 1.342, C13 1.500, H14 1.085
F5: C7 1.343
C7: F5 1.343, C9 1.331, H11 1.078
C9: C2 1.453, C7 1.331, H12 1.080
N10: H6 1.012, H8 1.013, C13 1.466
C13: H1 1.088, H3 1.091, C4 1.500, N10 1.466

Double bonds: C2=C4, C7=C9

SMILES: NC/C=C\C=C/F

Atoms in the order of the SMILES: N10, C13, C4, C2, C9, C7, F5